Distorted molecules, computed positions (Å) and forces (kcal/mol/Å, ±0.2). Atoms in the order of the SMILES, hydrogens last

COC/C(=C\CC(=O)O)C1CC1

Energy above the relaxed shape: 7.1 kcal/mol

26
positions, forces
C 2.182 1.426 1.597 -0.8 8.1 -10.0
O 1.167 0.626 1.038 -14.8 -1.4 -29.0
C 0.863 1.034 -0.361 2.6 -23.1 30.5
C -0.190 0.098 -0.915 -5.9 17.0 29.1
C -1.437 0.161 -0.423 -4.3 -3.1 -11.3
C -1.926 1.082 0.649 -11.1 -25.6 -0.5
C -2.122 0.317 1.970 -26.5 25.5 -28.2
O -3.223 0.174 2.442 12.6 -7.3 6.9
O -1.007 -0.111 2.498 -6.3 -22.6 36.6
C 0.276 -0.918 -1.862 9.5 38.1 -43.1
C 0.948 -2.148 -1.388 23.7 -13.3 5.3
C -0.403 -2.202 -2.042 -27.4 -23.5 31.6
H 1.859 2.478 1.586 7.0 -3.4 2.2
H 3.111 1.303 1.029 -1.5 3.7 1.8
H 2.341 1.092 2.609 -0.1 -1.0 6.7
H 1.774 0.878 -0.916 9.5 7.5 -6.5
H 0.572 2.085 -0.323 -0.3 -0.5 -5.0
H -2.197 -0.510 -0.820 4.8 -0.5 2.2
H -1.278 1.891 0.819 26.2 23.0 6.3
H -2.870 1.508 0.382 -15.2 0.9 -3.1
H -0.252 0.096 1.953 20.7 7.8 -15.5
H 0.682 -0.467 -2.802 -5.2 -10.7 19.4
H 0.973 -2.264 -0.308 2.8 -3.5 -6.2
H 1.824 -2.512 -1.952 -14.7 5.0 11.5
H -0.455 -2.650 -3.001 -2.8 -2.9 -15.0
H -1.248 -2.446 -1.360 17.2 5.5 -16.9

CC(=O)C[C@@H]1C=C[C@@H](NC(C)=O)C=C1

Energy above the relaxed shape: 17.3 kcal/mol

29
positions, forces
C -2.459 -3.921 -1.865 55.9 10.6 -18.4
C -1.167 -3.299 -1.303 58.5 -21.9 -42.2
O -0.017 -3.650 -1.705 -77.7 20.0 27.4
C -1.344 -2.213 -0.283 0.6 -14.4 11.9
C -0.067 -1.482 0.086 0.4 26.3 -55.4
C -0.248 -0.645 1.258 -23.7 -15.4 75.7
C -0.184 0.681 1.346 1.1 6.5 11.6
C 0.185 1.547 0.173 31.8 -49.1 13.3
N 1.364 2.334 0.488 22.0 13.3 1.3
C 1.298 3.565 1.077 -106.0 4.1 8.3
C 2.544 4.210 1.460 6.7 50.9 22.5
O 0.164 4.100 1.318 66.1 -28.9 -15.9
C 0.431 0.683 -1.045 19.6 58.4 -27.8
C 0.353 -0.626 -1.115 -4.8 -23.5 26.7
H -2.933 -3.186 -2.504 -7.3 3.7 2.5
H -3.050 -4.206 -1.051 -28.2 -8.8 22.7
H -2.171 -4.770 -2.479 -2.7 -2.3 1.9
H -2.158 -1.546 -0.570 2.6 3.3 -2.4
H -1.700 -2.720 0.614 -5.8 -3.9 4.8
H 0.722 -2.184 0.237 10.4 -18.1 5.2
H -0.544 -1.213 2.226 12.9 21.6 -37.5
H -0.353 1.173 2.322 1.8 -5.3 -17.4
H -0.575 2.223 0.001 -37.1 36.3 -10.6
H 2.278 1.893 0.460 -10.7 -0.2 -2.2
H 2.510 5.277 1.102 1.7 -25.3 7.1
H 3.389 3.725 1.045 22.1 -9.1 -5.1
H 2.612 4.272 2.575 -0.2 -4.9 -21.6
H 0.777 1.271 -1.947 -11.3 -17.5 23.1
H 0.602 -1.137 -2.018 1.1 -6.3 -9.5